Computed tautomers (isolated molecules, 298.15 K, machine-learned potential, ±3 kJ/mol):

tautomer A: tautomer B, ΔH (A to B) (kJ/mol), ΔG (A to B) (kJ/mol), B at equilibrium (%)
NCC1CCC(c2ccc(Cl)cc2)C1=O: NCC1=C(O)C(c2ccc(Cl)cc2)CC1, 28, 27, <1
NCC1CCC(c2ccc(Cl)cc2)C1=O: NCC1CCC(c2ccc(Cl)cc2)=C1O, 7, 9, 3
Nc1ccc(C2CCC(C(F)(F)F)C2=O)cc1: Nc1ccc(C2CCC(C(F)(F)F)=C2O)cc1, 30, 29, <1
Nc1ccc(C2CCC(C(F)(F)F)C2=O)cc1: Nc1ccc(C2=C(O)C(C(F)(F)F)CC2)cc1, 17, 17, <1
Nc1ccc(C2CCC(OC(F)(F)F)C2=O)cc1: Nc1ccc(C2CCC(OC(F)(F)F)=C2O)cc1, 33, 32, <1
Nc1ccc(C2CCC(OC(F)(F)F)C2=O)cc1: Nc1ccc(C2=C(O)C(OC(F)(F)F)CC2)cc1, 5, 5, 12
O=C(O)C1CCCC1=O: O=C1CCCC1=C(O)O, 28, 30, <1
O=C(O)C1CCCC1=O: O=C(O)C1CCC=C1O, 46, 45, <1
O=C(O)C1CCCC1=O: OC1=CCCC1=C(O)O, 123, 119, <1
O=C(O)C1CCCC1=O: O=C(O)C1=C(O)CCC1, -3, -2, 68